# Computed bond lengths and angles (gas phase, atoms numbered as in the SMILES, hydrogens last)

## CS/C=C/[C@H](F)C=O

bond: length (Å)
C1-S2: 1.802
S2-C3: 1.744
C3=C4: 1.335
C4-C5: 1.496
C5-F6: 1.383
C5-C7: 1.518
C7=O8: 1.203
C1-H9: 1.086
C1-H10: 1.087
C1-H11: 1.087
C3-H12: 1.083
C4-H13: 1.083
C5-H14: 1.091
C7-H15: 1.104

angle: value (degrees)
C1-S2-C3: 99.6
S2-C3-C4: 123.1
C3-C4-C5: 122.7
C4-C5-F6: 110.9
C4-C5-C7: 109.2
F6-C5-C7: 107.8
C5-C7-O8: 122.8

## CC(=O)NCC(=O)/C=C\O

bond: length (Å)
C1-C2: 1.507
C2=O3: 1.220
C2-N4: 1.355
N4-C5: 1.433
C5-C6: 1.507
C6=O7: 1.237
C6-C8: 1.443
C8=C9: 1.355
C9-O10: 1.321
C1-H11: 1.088
C1-H12: 1.088
C1-H13: 1.087
N4-H14: 1.006
C5-H15: 1.093
C5-H16: 1.093
C8-H17: 1.078
C9-H18: 1.082
O10-H19: 0.986

angle: value (degrees)
C1-C2-O3: 122.5
C1-C2-N4: 115.9
O3-C2-N4: 121.6
C2-N4-C5: 120.7
N4-C5-C6: 110.2
C5-C6-O7: 120.1
C5-C6-C8: 117.6
O7-C6-C8: 122.3
C6-C8-C9: 120.2
C8-C9-O10: 124.7

## CC(C)(C)CS(=O)(=O)[C@H](CO)COc1nc(Cl)nc(C=O)n1

bond: length (Å)
C1-C2: 1.531
C2-C3: 1.528
C2-C4: 1.527
C2-C5: 1.542
C5-S6: 1.782
S6=O7: 1.439
S6=O8: 1.436
S6-C9: 1.798
C9-C10: 1.525
C10-O11: 1.421
C9-C12: 1.522
C12-O13: 1.434
O13-C14: 1.319
C14:N15: 1.338
N15:C16: 1.314
C16-Cl17: 1.713
C16:N18: 1.334
N18:C19: 1.329
C19-C20: 1.504
C20=O21: 1.204
C19:N22: 1.326
N22:C14: 1.329
C1-H23: 1.091
C1-H24: 1.090
C1-H25: 1.090
C3-H26: 1.091
C3-H27: 1.091
C3-H28: 1.086
C4-H29: 1.088
C4-H30: 1.090
C4-H31: 1.090
C5-H32: 1.092
C5-H33: 1.093
C9-H34: 1.093
C10-H35: 1.091
C10-H36: 1.089
O11-H37: 0.958
C12-H38: 1.086
C12-H39: 1.085
C20-H40: 1.099

angle: value (degrees)
C1-C2-C3: 108.8
C1-C2-C4: 109.1
C1-C2-C5: 105.4
C3-C2-C4: 110.1
C3-C2-C5: 111.8
C4-C2-C5: 111.5
C2-C5-S6: 116.5
C5-S6-O7: 109.6
C5-S6-O8: 109.7
C5-S6-C9: 103.2
O7-S6-O8: 119.0
O7-S6-C9: 107.9
O8-S6-C9: 106.2
S6-C9-C10: 107.9

## O=C(Cc1nnon1)c1ncc[nH]1

bond: length (Å)
O1=C2: 1.214
C2-C3: 1.516
C3-C4: 1.480
C4:N5: 1.383
N5:N6: 1.253
N6:O7: 1.393
O7:N8: 1.355
C2-C9: 1.464
C9:N10: 1.320
N10:C11: 1.366
C11:C12: 1.376
C12:N13: 1.362
N8:C4: 1.297
N13:C9: 1.357
C3-H14: 1.089
C3-H15: 1.089
C11-H16: 1.075
C12-H17: 1.074
N13-H18: 1.006

angle: value (degrees)
O1-C2-C3: 123.2
O1-C2-C9: 120.8
C3-C2-C9: 116.0
C2-C3-C4: 111.1
C3-C4-N5: 123.5
C3-C4-N8: 125.2
N5-C4-N8: 111.4
C4-N5-N6: 107.4
N5-N6-O7: 108.1
N6-O7-N8: 108.5
O7-N8-C4: 104.6
C2-C9-N10: 126.9
C2-C9-N13: 121.3
N10-C9-N13: 111.8

## CP(C)CC(=O)NC[Si](C)(C)C

bond: length (Å)
C1-P2: 1.833
P2-C3: 1.836
P2-C4: 1.855
C4-C5: 1.510
C5=O6: 1.222
C5-N7: 1.356
N7-C8: 1.459
C8-Si9: 1.891
Si9-C10: 1.867
Si9-C11: 1.870
Si9-C12: 1.863
C1-H13: 1.090
C1-H14: 1.089
C1-H15: 1.091
C3-H16: 1.089
C3-H17: 1.091
C3-H18: 1.090
C4-H19: 1.091
C4-H20: 1.090
N7-H21: 1.004
C8-H22: 1.090
C8-H23: 1.092
C10-H24: 1.091
C10-H25: 1.091
C10-H26: 1.091
C11-H27: 1.092
C11-H28: 1.091
C11-H29: 1.091
C12-H30: 1.092
C12-H31: 1.091
C12-H32: 1.090

angle: value (degrees)
C1-P2-C3: 99.6
C1-P2-C4: 99.2
C3-P2-C4: 98.4
P2-C4-C5: 110.2
C4-C5-O6: 122.0
C4-C5-N7: 115.1
O6-C5-N7: 122.8
C5-N7-C8: 121.6
N7-C8-Si9: 112.9
C8-Si9-C10: 108.1
C8-Si9-C11: 108.5
C8-Si9-C12: 108.8
C10-Si9-C11: 110.4
C10-Si9-C12: 111.3

## Cc1ccccc1N(C)CNN

bond: length (Å)
C1-C2: 1.502
C2:C3: 1.393
C3:C4: 1.390
C4:C5: 1.387
C5:C6: 1.390
C6:C7: 1.397
C7-N8: 1.423
N8-C9: 1.458
N8-C10: 1.460
C10-N11: 1.444
N11-N12: 1.426
C7:C2: 1.406
C1-H13: 1.088
C1-H14: 1.088
C1-H15: 1.091
C3-H16: 1.082
C4-H17: 1.080
C5-H18: 1.081
C6-H19: 1.081
C9-H20: 1.089
C9-H21: 1.086
C9-H22: 1.098
C10-H23: 1.099
C10-H24: 1.089
N11-H25: 1.010
N12-H26: 1.017
N12-H27: 1.011

angle: value (degrees)
C1-C2-C3: 119.8
C1-C2-C7: 121.6
C3-C2-C7: 118.6
C2-C3-C4: 121.8
C3-C4-C5: 119.4
C4-C5-C6: 119.8
C5-C6-C7: 121.0
C6-C7-N8: 121.5
C6-C7-C2: 119.5
N8-C7-C2: 119.0
C7-N8-C9: 113.1
C7-N8-C10: 115.6
C9-N8-C10: 111.9
N8-C10-N11: 113.5